Bond lengths and angles, computed (isolated molecules, atoms numbered as in the SMILES, hydrogens last)

O[C@H]1CO[C@@H](Br)C1:

bond,length (Å)
O1-C2,1.411
C2-C3,1.540
C3-O4,1.440
O4-C5,1.366
C5-Br6,2.023
C5-C7,1.512
C7-C2,1.534

angle,value (degrees)
O1-C2-C3,112.9
O1-C2-C7,113.7
C3-C2-C7,102.5
C2-C3-O4,107.1
C3-O4-C5,108.6
O4-C5-Br6,110.7
O4-C5-C7,106.3
Br6-C5-C7,109.1
C5-C7-C2,102.3

N[C@H]1C[C@@H]1/C=C\[N+](=O)[O-]:

bond,length (Å)
N1-C2,1.434
C2-C3,1.486
C3-C4,1.520
C4-C5,1.460
C5=C6,1.336
C6-N7,1.448
N7=O8,1.224
N7-O9,1.226
C4-C2,1.516

angle,value (degrees)
N1-C2-C3,116.8
N1-C2-C4,115.5
C3-C2-C4,60.8
C2-C3-C4,60.6
C3-C4-C5,117.1
C3-C4-C2,58.6
C5-C4-C2,117.3
C4-C5-C6,131.3
C5-C6-N7,125.3
C6-N7-O8,119.9
C6-N7-O9,115.5
O8-N7-O9,124.6

O=P(O)(O)OC[C@H](O)Cc1ccccc1:

bond,length (Å)
O1=P2,1.464
P2-O3,1.577
P2-O4,1.569
P2-O5,1.574
O5-C6,1.437
C6-C7,1.519
C7-O8,1.427
C7-C9,1.527
C9-C10,1.504
C10:C11,1.395
C11:C12,1.391
C12:C13,1.391
C13:C14,1.391
C14:C15,1.390
C15:C10,1.395

angle,value (degrees)
O1-P2-O3,114.9
O1-P2-O4,114.9
O1-P2-O5,115.3
O3-P2-O4,103.2
O3-P2-O5,105.9
O4-P2-O5,100.9
P2-O5-C6,121.4
O5-C6-C7,112.9
C6-C7-O8,110.3
C6-C7-C9,113.5
O8-C7-C9,110.7
C7-C9-C10,112.4
C9-C10-C11,120.8
C9-C10-C15,120.4

C#CNCSc1cccc2cncnc12:

bond,length (Å)
C1#C2,1.206
C2-N3,1.353
N3-C4,1.440
C4-S5,1.837
S5-C6,1.761
C6:C7,1.380
C7:C8,1.411
C8:C9,1.369
C9:C10,1.412
C10:C11,1.413
C11:N12,1.312
N12:C13,1.357
C13:N14,1.311
N14:C15,1.363
C15:C6,1.427
C15:C10,1.414

angle,value (degrees)
C1-C2-N3,177.3
C2-N3-C4,116.0
N3-C4-S5,115.8
C4-S5-C6,103.4
S5-C6-C7,117.3
S5-C6-C15,124.2
C7-C6-C15,118.3
C6-C7-C8,122.2
C7-C8-C9,120.3
C8-C9-C10,119.1
C9-C10-C11,122.6
C9-C10-C15,121.1
C11-C10-C15,116.3
C10-C11-N12,123.3

COc1ccc(C[C@](N)(C#N)[N+](=O)[O-])cc1:

bond,length (Å)
C1-O2,1.416
O2-C3,1.355
C3:C4,1.392
C4:C5,1.393
C5:C6,1.391
C6-C7,1.502
C7-C8,1.539
C8-N9,1.407
C8-C10,1.470
C10#N11,1.155
C8-N12,1.580
N12=O13,1.217
N12-O14,1.214
C6:C15,1.399
C15:C16,1.383
C16:C3,1.397

angle,value (degrees)
C1-O2-C3,117.0
O2-C3-C4,124.5
O2-C3-C16,115.8
C4-C3-C16,119.8
C3-C4-C5,119.5
C4-C5-C6,121.4
C5-C6-C7,120.9
C5-C6-C15,118.3
C7-C6-C15,120.9
C6-C7-C8,112.3
C7-C8-N9,112.3
C7-C8-C10,110.6
C7-C8-N12,105.8
N9-C8-C10,110.6